## Bond dissociation enthalpies (computed, gas phase, 298.15 K, some bonds left out, ±0.02 eV)

### COc1ccc(S)cn1

bond	radicals formed	bond dissociation enthalpy (eV)
C-H	COc1[c]cc(S)cn1 + [H]	4.961
C-H	COc1c[c]c(S)cn1 + [H]	4.905
C-H	COc1ccc(S)[c]n1 + [H]	4.701
C-O	C[O] + Sc1cc[c]nc1	4.549
C-H	[CH2]Oc1ccc(S)cn1 + [H]	4.277
C-S	COc1cc[c]cn1 + [SH]	3.852
S-H	COc1ccc([S])cn1 + [H]	3.389
C-O	[CH3] + [O]c1ccc(S)cn1	3.004

### C=CN1CC(Cl)CC1=O

bond	radicals formed	bond dissociation enthalpy (eV)
C-H	[CH]=CN1CC(Cl)CC1=O + [H]	4.892
C-H	C=[C]N1CC(Cl)CC1=O + [H]	4.845
C-N	[CH]=C + O=C1CC(Cl)C[N]1	4.794
C-H	C=CN1C[C](Cl)CC1=O + [H]	4.158
C-H	C=CN1CC(Cl)[CH]C1=O + [H]	4.122
C-H	C=CN1[CH]C(Cl)CC1=O + [H]	3.971
C-Cl	C=CN1C[CH]CC1=O + [Cl]	3.539

### CC(C)C=CCOc1ccccc1

bond	radicals formed	bond dissociation enthalpy (eV)
C-H	CC(C)C=CCOc1cc[c]cc1 + [H]	4.928
C-H	CC(C)C=CCOc1[c]cccc1 + [H]	4.873
C-H	CC(C)C=CCOc1c[c]ccc1 + [H]	4.871
C-H	CC(C)C=[C]COc1ccccc1 + [H]	4.744
C-H	CC(C)[C]=CCOc1ccccc1 + [H]	4.713
C-H	[CH2]C(C)C=CCOc1ccccc1 + [H]	4.428
C-O	CC(C)C=CC[O] + [c]1ccccc1	4.411
C-C	C[CH]C + [CH]=CCOc1ccccc1	4.341
C-C	[CH]=CC(C)C + [CH2]Oc1ccccc1	4.273
C-H	C[C](C)C=CCOc1ccccc1 + [H]	3.609
C-H	CC(C)C=C[CH]Oc1ccccc1 + [H]	3.569
C-C	[CH3] + C[CH]C=CCOc1ccccc1	3.240
C-O	[CH2]C=CC(C)C + [O]c1ccccc1	2.255

### CNc1nc(C)c(F)[nH]1

bond	radicals formed	bond dissociation enthalpy (eV)
C-F	CNc1nc(C)[c][nH]1 + [F]	5.437
C-C	CNc1n[c]c(F)[nH]1 + [CH3]	4.833
C-N	C[NH] + Cc1n[c][nH]c1F	4.585
C-H	[CH2]Nc1nc(C)c(F)[nH]1 + [H]	4.011
C-H	[CH2]c1nc(NC)[nH]c1F + [H]	3.878
N-H	CNC1=NC(C)=C(F)[N]1 + [H]	2.987
C-N	[CH3] + Cc1nc([NH])[nH]c1F	2.730

### CC(=O)NCC(=O)NCS

bond	radicals formed	bond dissociation enthalpy (eV)
N-H	CC(=O)NCC(=O)[N]CS + [H]	4.745
N-H	CC(=O)[N]CC(=O)NCS + [H]	4.737
C-N	CC(=O)NC[C]=O + [NH]CS	4.352
C-H	[CH2]C(=O)NCC(=O)NCS + [H]	4.276
C-N	C[C]=O + [NH]CC(=O)NCS	4.191
C-N	CC([NH])=O + [CH2]C(=O)NCS	4.091
C-N	CC(=O)NCC([NH])=O + [CH2]S	4.027
C-H	CC(=O)NCC(=O)N[CH]S + [H]	3.998
C-C	[CH3] + O=[C]NCC(=O)NCS	3.959
S-H	CC(=O)NCC(=O)NC[S] + [H]	3.829
C-H	CC(=O)N[CH]C(=O)NCS + [H]	3.707
C-C	[CH2]NC(C)=O + O=[C]NCS	3.686
C-S	[CH2]NC(=O)CNC(C)=O + [SH]	2.985

### C#Cc1ccc(N)nc1

bond	radicals formed	bond dissociation enthalpy (eV)
C-C	[C]#C + Nc1cc[c]cn1	6.148
C-H	[C]#Cc1ccc(N)nc1 + [H]	5.520
C-H	C#Cc1[c]cc(N)nc1 + [H]	4.917
C-H	C#Cc1c[c]c(N)nc1 + [H]	4.900
C-H	C#Cc1[c]nc(N)cc1 + [H]	4.702
C-N	C#Cc1cc[c]nc1 + [NH2]	4.602
N-H	C#Cc1ccc([NH])nc1 + [H]	4.083

### C#CC1CCC(N(C)C)C(C(C)C)C1

bond	radicals formed	bond dissociation enthalpy (eV)
C-H	[C]#CC1CCC(N(C)C)C(C(C)C)C1 + [H]	5.757
C-C	[C]#C + CC(C)C1C[CH]CCC1N(C)C	5.405
C-H	C#CC1CCC(N(C)C)C(C([CH2])C)C1 + [H]	4.383
C-H	C#CC1[CH]CC(N(C)C)C(C(C)C)C1 + [H]	4.328
C-H	C#CC1[CH]C(C(C)C)C(N(C)C)CC1 + [H]	4.311
C-H	C#CC1C[CH]C(N(C)C)C(C(C)C)C1 + [H]	4.294
C-H	C#CC1CCC(N(C)C)[C](C(C)C)C1 + [H]	4.201
C-H	C#CC1CCC(N(C)C)C([C](C)C)C1 + [H]	4.142
C-H	C#CC1CC[C](N(C)C)C(C(C)C)C1 + [H]	4.073
C-H	C#CC1CCC(N([CH2])C)C(C(C)C)C1 + [H]	3.934
C-C	C#CC1CCC(N(C)C)C([CH]C)C1 + [CH3]	3.784
C-H	C#C[C]1CCC(N(C)C)C(C(C)C)C1 + [H]	3.784
C-C	C#CC1C[CH]C(N(C)C)CC1 + C[CH]C	3.698
C-N	C#CC1CCC([N]C)C(C(C)C)C1 + [CH3]	3.357
C-N	C#CC1CC[CH]C(C(C)C)C1 + C[N]C	3.356

### CC(=O)C1CCC(Cc2ccccc2)CC1

bond	radicals formed	bond dissociation enthalpy (eV)
C-H	CC(=O)C1CCC(Cc2cc[c]cc2)CC1 + [H]	4.896
C-H	CC(=O)C1CCC(Cc2[c]cccc2)CC1 + [H]	4.877
C-H	CC(=O)C1CCC(Cc2c[c]ccc2)CC1 + [H]	4.875
C-C	[CH2]C1CCC(C(C)=O)CC1 + [c]1ccccc1	4.490
C-H	CC(=O)C1C[CH]C(Cc2ccccc2)CC1 + [H]	4.308
C-H	CC(=O)C1[CH]CC(Cc2ccccc2)CC1 + [H]	4.285
C-H	CC(=O)C1CC[C](Cc2ccccc2)CC1 + [H]	4.237
C-H	[CH2]C(=O)C1CCC(Cc2ccccc2)CC1 + [H]	4.155
C-H	CC(=O)C1CCC([CH]c2ccccc2)CC1 + [H]	3.852
C-H	CC(=O)[C]1CCC(Cc2ccccc2)CC1 + [H]	3.844
C-C	[CH3] + O=[C]C1CCC(Cc2ccccc2)CC1	3.631
C-C	C[C]=O + [CH]1CCC(Cc2ccccc2)CC1	3.568
C-C	CC(=O)C1CC[CH]CC1 + [CH2]c1ccccc1	3.361